Conformers, computed (gas phase, atoms numbered as in the SMILES, hydrogens last, ±0.004 eV)

CC#CCC(=O)SCC(=O)OC:

| conformer | shape | energy above the lowest (eV) |
| --- | --- | --- |
| 1 | C3-C4-C5-O6 -176°; C4-C5-S7-C8 178°; C5-S7-C8-C9 64°; S7-C8-C9-O10 -160°; C8-C9-O11-C12 180° | 0.000 |
| 2 | C3-C4-C5-O6 89°; C4-C5-S7-C8 179°; C5-S7-C8-C9 65°; S7-C8-C9-O10 22°; C8-C9-O11-C12 -180° | 0.029 |
| 3 | C3-C4-C5-O6 73°; C4-C5-S7-C8 180°; C5-S7-C8-C9 65°; S7-C8-C9-O10 23°; C8-C9-O11-C12 -180° | 0.033 |
| 4 | C3-C4-C5-O6 103°; C4-C5-S7-C8 178°; C5-S7-C8-C9 -67°; S7-C8-C9-O10 -23°; C8-C9-O11-C12 179° | 0.037 |
| 5 | C3-C4-C5-O6 92°; C4-C5-S7-C8 178°; C5-S7-C8-C9 -60°; S7-C8-C9-O10 159°; C8-C9-O11-C12 179° | 0.060 |

CC#CCC(=O)SCC(C)=O:

| conformer | shape | energy above the lowest (eV) |
| --- | --- | --- |
| 1 | C3-C4-C5-O6 95°; C4-C5-S7-C8 176°; C5-S7-C8-C9 98°; S7-C8-C9-C10 -66° | 0.000 |
| 2 | C3-C4-C5-O6 -11°; C4-C5-S7-C8 178°; C5-S7-C8-C9 -97°; S7-C8-C9-C10 68° | 0.004 |
| 3 | C3-C4-C5-O6 91°; C4-C5-S7-C8 177°; C5-S7-C8-C9 -65°; S7-C8-C9-C10 149° | 0.008 |
| 4 | C3-C4-C5-O6 -91°; C4-C5-S7-C8 -177°; C5-S7-C8-C9 -179°; S7-C8-C9-C10 -177° | 0.060 |
| 5 | C3-C4-C5-O6 90°; C4-C5-S7-C8 176°; C5-S7-C8-C9 -179°; S7-C8-C9-C10 174° | 0.061 |

CC#CCC(=O)SCC1CCC1:

| conformer | shape | energy above the lowest (eV) |
| --- | --- | --- |
| 1 | C3-C4-C5-O6 93°; C4-C5-S7-C8 179°; C5-S7-C8-C9 82°; S7-C8-C9-C10 171° | 0.000 |
| 2 | C3-C4-C5-O6 4°; C4-C5-S7-C8 179°; C5-S7-C8-C9 -80°; S7-C8-C9-C10 -66° | 0.003 |
| 3 | C3-C4-C5-O6 87°; C4-C5-S7-C8 179°; C5-S7-C8-C9 98°; S7-C8-C9-C10 -68° | 0.007 |
| 4 | C3-C4-C5-O6 92°; C4-C5-S7-C8 178°; C5-S7-C8-C9 93°; S7-C8-C9-C10 56° | 0.020 |
| 5 | C3-C4-C5-O6 -7°; C4-C5-S7-C8 179°; C5-S7-C8-C9 93°; S7-C8-C9-C10 -52° | 0.021 |